Bonds broken and formed, calculated (isolated molecules, 298.15 K, bond dissociation enthalpies in kcal/mol, ±0.5 kcal/mol)

C=CCC(O)CCl + hydrogen ([H][H]) -> C=CCC(C)O + hydrogen chloride (Cl); broken C-Cl in C=CCC(O)CCl 85.8, H-H in hydrogen ([H][H]) 104.1; formed C-H in C=CCC(C)O 102.8, Cl-H in hydrogen chloride (Cl) 103.0; ΔH 189.9 - 205.8 = -15.9 kcal/mol

C=CCC(=O)NCO + ammonia (N) -> NNCO + C=CCC=O; broken N-C in C=CCC(=O)NCO 98.4, N-H in ammonia (N) 107.2; formed N-N in NNCO 65.4, C-H in C=CCC=O 88.8; ΔH 205.6 - 154.2 = 51.4 kcal/mol